Enthalpies of isomers (calculated, gas phase, 298.15 K)

C16H16FN (±1.2 kJ/mol)

isomer	ΔH relative to the lowest isomer listed (kJ/mol)
CN(C)/C=C/c1cccc(-c2ccc(F)cc2)c1	0
CN(C)/C=C\c1cccc(-c2ccc(F)cc2)c1	17

C11H10F2O (±1 kJ/mol)

isomer	ΔH relative to the lowest isomer listed (kJ/mol)
O=C[C@H](/C=C/C(F)F)c1ccccc1	0
O=C[C@H](/C=C\C(F)F)c1ccccc1	9

C12H12FN (±1 kJ/mol)

isomer	ΔH relative to the lowest isomer listed (kJ/mol)
Nc1ccc(/C=C/C=C/C=C\F)cc1	0
Nc1ccc(/C=C/C=C/C=C/F)cc1	2
Nc1ccc(/C=C/C=C\C=C/F)cc1	6
Nc1ccc(/C=C/C=C\C=C\F)cc1	7

C9H7ClF3N (±3 kJ/mol)

isomer	ΔH relative to the lowest isomer listed (kJ/mol)
FC(F)(F)[C@H]1N[C@@H]1c1ccc(Cl)cc1	0
FC(F)(F)c1ccc([C@H]2N[C@@H]2Cl)cc1	5